# Calculated isomers of C12H14N2O5 (isolated molecules, 298.15 K, machine-learned potential, ±1.2 kJ/mol)

| isomer | enthalpy above the lowest of these (kJ/mol) |
| --- | --- |
| O=C(Oc1cccnn1)[C@@]12CCOC[C@@H]1COCO2 | 0 |
| O=C(Oc1cccnn1)[C@@]12CCOC[C@H]1COCO2 | 15 |